# Reaction energies (calculated, gas phase, 298.15 K, from a machine-learned potential, ±0.8 kcal/mol)

{"reaction": "NC(OCCOC1CCCCC1)c1nnn[nH]1 + C -> Cc1nnn[nH]1 + NCOCCOC1CCCCC1", "reaction_enthalpy_kcal_per_mol": 6.5, "gibbs_energy_of_reaction_kcal_per_mol": 2.2}
{"reaction": "NC(OCCOC1CCCCC1)c1nnn[nH]1 + C -> CCOC(N)c1nnn[nH]1 + COC1CCCCC1", "reaction_enthalpy_kcal_per_mol": 7.0, "gibbs_energy_of_reaction_kcal_per_mol": 2.1}
{"reaction": "NC(ON=Cc1snc(Sc2cnns2)c1C(=O)O)C(F)(F)F -> NC(ON=Cc1cc(Sc2cnns2)ns1)C(F)(F)F + O=C=O", "reaction_enthalpy_kcal_per_mol": -4.3, "gibbs_energy_of_reaction_kcal_per_mol": -15.5}
{"reaction": "NC(ON=Cc1snc(Sc2cnns2)c1C(=O)O)C(F)(F)F + CN -> CNC(=O)c1c(Sc2cnns2)nsc1C=NOC(N)C(F)(F)F + O", "reaction_enthalpy_kcal_per_mol": -7.8, "gibbs_energy_of_reaction_kcal_per_mol": -7.2}
{"reaction": "NC(Oc1ccccc1)c1cc(C(F)(F)F)ccn1 + O[N+](=O)[O-] -> NC(Oc1ccccc1)c1nccc(C(F)(F)F)c1[N+](=O)[O-] + O", "reaction_enthalpy_kcal_per_mol": -20.1, "gibbs_energy_of_reaction_kcal_per_mol": -17.8}
{"reaction": "NC(Oc1ccccc1)c1cc(C(F)(F)F)ccn1 + ClCl -> NC(Oc1ccccc1)c1nccc(C(F)(F)F)c1Cl + Cl", "reaction_enthalpy_kcal_per_mol": -23.9, "gibbs_energy_of_reaction_kcal_per_mol": -22.9}
{"reaction": "NC(S)Cc1cncs1 + O[N+](=O)[O-] -> NC(S)Cc1cnc([N+](=O)[O-])s1 + O", "reaction_enthalpy_kcal_per_mol": -24.1, "gibbs_energy_of_reaction_kcal_per_mol": -22.9}
{"reaction": "NC(S)Cc1cncs1 + C -> CCc1cncs1 + NCS", "reaction_enthalpy_kcal_per_mol": 5.4, "gibbs_energy_of_reaction_kcal_per_mol": 2.7}
{"reaction": "NC1(B(O)O)CCC1 + ClCl -> NC1(B(O)O)CCC1Cl + Cl", "reaction_enthalpy_kcal_per_mol": -29.7, "gibbs_energy_of_reaction_kcal_per_mol": -29.8}
{"reaction": "NC1(B(O)O)CCC1 + ClCl -> NC1(B(O)O)CC(Cl)C1 + Cl", "reaction_enthalpy_kcal_per_mol": -31.4, "gibbs_energy_of_reaction_kcal_per_mol": -31.0}
{"reaction": "NC1(C(F)F)CCCO1 + ClCl -> NC1(C(F)F)CC(Cl)CO1 + Cl", "reaction_enthalpy_kcal_per_mol": -30.7, "gibbs_energy_of_reaction_kcal_per_mol": -29.7}
{"reaction": "NC1(C(F)F)CCCO1 + C -> CC1(N)CCCO1 + FCF", "reaction_enthalpy_kcal_per_mol": 6.5, "gibbs_energy_of_reaction_kcal_per_mol": 4.5}